**Computed molecules in contact (isolated molecules, best geometry found, against the relaxed molecules far apart, ±0.004 eV)**

pair: binding energy (eV)
- C[C@@H](F)Br with ClC(Cl)Cl: 0.176
- C[C@@H](F)S with CC=O: 0.186
- N#C/C=C/P with CC(=O)O: 0.274
- S[C@@H]1C[N@@]1Br with O=c1cccc[nH]1: 0.312
- CP(C)C[SiH3] with O=c1cccc[nH]1: 0.420
- CC(=O)[O-] with CN: 0.524

13
C[C@@H](F)Br and ClC(Cl)Cl, binding energy 0.176 eV
C -0.011 1.756 -0.633
C -1.204 0.875 -0.850
F -2.157 1.532 -1.568
Br -0.706 -0.728 -1.851
H -0.327 2.643 -0.086
H 0.409 2.055 -1.591
H 0.745 1.228 -0.057
H -1.654 0.503 0.064
Cl -0.207 -1.032 2.144
C 0.938 -2.001 1.215
Cl 1.264 -3.525 2.023
Cl 2.425 -1.101 0.937
H 0.487 -2.205 0.253

16
C[C@@H](F)S and CC=O, binding energy 0.186 eV
C -1.676 -1.033 -2.200
C -0.762 -0.560 -1.100
F 0.544 -0.907 -1.439
S -0.865 1.206 -0.768
H -1.548 -2.105 -2.340
H -1.435 -0.527 -3.133
H -2.711 -0.826 -1.941
H -0.975 -1.035 -0.144
H -0.811 1.587 -2.050
C 1.704 1.090 2.510
C 1.140 -0.046 1.718
O 0.111 -0.619 1.995
H 1.767 1.969 1.867
H 2.720 0.849 2.824
H 1.081 1.302 3.374
H 1.715 -0.346 0.827

17
N#C/C=C/P and CC(=O)O, binding energy 0.274 eV
N -4.293 -0.871 1.560
C -3.175 -0.928 1.260
C -1.792 -0.993 0.891
C -1.045 -2.062 1.201
P 0.707 -2.119 0.723
H -1.383 -0.145 0.355
H -1.492 -2.890 1.737
H 1.225 -2.605 1.941
H 0.701 -3.389 0.109
C 1.442 2.869 -1.620
C 0.974 1.586 -1.007
O -0.173 1.328 -0.730
O 1.987 0.739 -0.777
H 0.587 3.446 -1.951
H 1.998 3.433 -0.874
H 2.115 2.664 -2.449
H 1.616 -0.063 -0.369